Calculated positions (Å), relaxed molecules. Atoms in the order of the SMILES, hydrogens last

C#CCC[C@H](O)[C@H](O)[S@](C)=O:

23
C#CCC[C@H](O)[C@H](O)[S@](C)=O
C -1.306 -3.300 -2.249
C -1.725 -2.256 -1.817
C -2.183 -0.972 -1.289
C -1.016 -0.033 -0.972
C -0.179 -0.565 0.179
O -0.890 -0.561 1.408
C 1.151 0.171 0.385
O 1.779 -0.292 1.537
S 0.794 1.981 0.462
C 2.347 2.486 1.182
O -0.248 2.131 1.529
H -0.954 -4.226 -2.631
H -2.846 -0.503 -2.016
H -2.763 -1.140 -0.381
H -1.415 0.949 -0.710
H -0.392 0.087 -1.860
H 0.071 -1.609 -0.014
H -1.020 0.373 1.644
H 1.817 0.038 -0.469
H 1.063 -0.536 2.140
H 2.502 1.934 2.103
H 3.146 2.287 0.468
H 2.266 3.553 1.367

Double bond: S9=O11
Triple bond: C1#C2

Angles: C1–C2–C3 178°, C2–C3–C4 112°, C3–C4–C5 111°, C4–C5–O6 112°, C4–C5–C7 114°, O6–C5–C7 108°, C5–C7–O8 110°, C5–C7–S9 108°, O8–C7–S9 112°, C7–S9–C10 97°, C7–S9–O11 105°, C10–S9–O11 107°

C5 [C@H]: H17, O6, C7 anticlockwise seen from C4
C7 [C@H]: H19, O8, S9 anticlockwise seen from C5

C=C[C@H](CN)CCO:

21
C=C[C@H](CN)CCO
C -1.161 -2.401 -1.370
C -0.464 -1.842 -0.382
C -0.163 -0.376 -0.265
C 1.356 -0.187 -0.324
N 1.727 1.208 -0.592
C -0.838 0.168 1.004
C -0.857 1.680 1.193
O 0.372 2.227 1.609
H -1.563 -1.804 -2.178
H -1.352 -3.464 -1.394
H -0.080 -2.470 0.418
H -0.601 0.126 -1.137
H 1.790 -0.470 0.637
H 1.757 -0.868 -1.080
H 1.387 1.484 -1.504
H 2.734 1.300 -0.620
H -1.876 -0.175 0.984
H -0.370 -0.285 1.882
H -1.210 2.158 0.270
H -1.579 1.921 1.974
H 0.991 2.074 0.873

Double bond: C1=C2

Angles: C1–C2–C3 125°, C2–C3–C4 108°, C2–C3–C6 109°, C4–C3–C6 115°, C3–C4–N5 112°, C3–C6–C7 117°, C6–C7–O8 114°

C3 [C@H]: H12, C4, C6 anticlockwise seen from C2

C=C[C@H](SC#N)[C@H]1CO1:

16
C=C[C@H](SC#N)[C@H]1CO1
C -2.317 0.962 -0.388
C -1.256 1.305 0.339
C 0.017 0.512 0.400
S 1.358 1.688 -0.053
C 2.686 0.732 0.374
N 3.599 0.075 0.665
C 0.056 -0.675 -0.514
C 0.770 -1.889 -0.132
O -0.660 -1.818 -0.055
H -3.210 1.568 -0.372
H -2.334 0.065 -0.992
H -1.284 2.196 0.955
H 0.210 0.195 1.426
H -0.067 -0.451 -1.569
H 1.281 -1.924 0.822
H 1.154 -2.542 -0.905

Double bond: C1=C2
Triple bond: C5#N6

Angles: C1–C2–C3 124°, C2–C3–S4 106°, C2–C3–C7 115°, S4–C3–C7 110°, C3–S4–C5 99°, S4–C5–N6 180°, C3–C7–C8 121°, C3–C7–O9 115°, C8–C7–O9 60°, C7–C8–O9 59°, C7–O9–C8 61°

C3 [C@H]: H13, S4, C7 anticlockwise seen from C2

N#CCC=C(C1CC1)C1CC1:

24
N#CCC=C(C1CC1)C1CC1
N -1.054 4.118 -0.878
C -0.710 3.396 -0.043
C -0.280 2.458 1.000
C 0.636 1.383 0.467
C 0.207 0.256 -0.115
C -1.240 0.009 -0.348
C -1.721 -1.138 -1.199
C -1.930 -1.185 0.281
C 1.169 -0.778 -0.580
C 2.523 -0.947 0.038
C 1.464 -1.988 0.275
H 0.222 3.032 1.777
H -1.174 2.025 1.448
H 1.697 1.564 0.564
H -1.849 0.899 -0.415
H -2.575 -0.953 -1.831
H -0.979 -1.803 -1.612
H -2.926 -1.033 0.667
H -1.314 -1.866 0.846
H 1.119 -0.979 -1.643
H 3.342 -1.196 -0.617
H 2.784 -0.315 0.874
H 1.022 -2.015 1.259
H 1.563 -2.946 -0.213

Double bond: C4=C5
Triple bond: N1#C2

Angles: N1–C2–C3 179°, C2–C3–C4 112°, C3–C4–C5 124°, C4–C5–C6 121°, C4–C5–C9 121°, C6–C5–C9 118°, C5–C6–C7 122°, C5–C6–C8 121°, C7–C6–C8 59°, C6–C7–C8 61°, C6–C8–C7 60°, C5–C9–C10 122°, C5–C9–C11 120°, C10–C9–C11 60°, C9–C10–C11 60°, C9–C11–C10 60°